# Reaction enthalpies from bond strengths, calculated (isolated molecules, 298.15 K, bond dissociation enthalpies in kJ/mol, from a machine-learned potential, ±1.8 kJ/mol)

O=C(S)C1CC1 + O -> O=C(O)S + C1CC1: ΔH 6.9 kJ/mol
  broken: C-C in O=C(S)C1CC1 389.9, O-H in O 496.4
  formed: C-O in O=C(O)S 424.7, C-H in C1CC1 454.7